Vibrations of C[S@@](=O)NC(=S)NC(N)=O, C3H7N3O2S2, calculated (isolated molecules, harmonic)

Vibrational wavenumbers, cm⁻¹: 51, 68, 103, 116, 129, 191, 223, 289, 301, 321, 357, 367, 408, 475, 549, 595, 633, 663, 673, 693, 769, 776, 934, 950, 972, 985, 1111, 1153, 1194, 1289, 1323, 1393, 1454, 1464, 1491, 1558, 1640, 1777, 3047, 3158, 3166, 3402, 3605, 3617, 3732
Zero-point energy: 76.0 kcal/mol
Entropy at 298.15 K (vibrations below 60 cm^-1 counted as 60): 445.4 J/(mol K)
Rotational constants (GHz): 1.507, 0.638, 0.482